Distorted molecules: calculated positions (Å) and forces (eV/Å, ±0.009); atoms in the order of the SMILES, hydrogens last

**COC(CC(C)(C)C)(OC)[C@@H]1CO1**

Energy above the relaxed shape: 0.328 eV

C1: at (1.003, -0.063, 2.832); force (1.045, 0.285, 1.542)
O2: at (0.174, -0.905, 2.157); force (-2.050, 0.548, -3.941)
C3: at (-0.270, -0.267, 0.816); force (0.014, -0.573, 1.048)
C4: at (0.946, 0.163, -0.008); force (0.090, -0.168, 0.419)
C5: at (0.818, 0.572, -1.491); force (-0.053, -0.044, -0.043)
C6: at (-0.283, 1.599, -1.736); force (-0.030, 0.039, 0.040)
C7: at (2.161, 1.213, -1.856); force (0.019, 0.003, -0.001)
C8: at (0.621, -0.632, -2.415); force (-0.008, -0.015, 0.032)
O9: at (-1.030, 0.901, 1.044); force (0.448, -0.552, 0.241)
C10: at (-2.187, 0.710, 1.843); force (-0.117, 0.013, 0.050)
C11: at (-1.130, -1.308, 0.126); force (0.179, -0.093, 0.371)
C12: at (-1.573, -2.539, 0.778); force (0.000, -0.033, 0.011)
O13: at (-0.511, -2.549, -0.183); force (-0.015, 0.029, -0.001)
H14: at (0.998, -0.516, 3.820); force (0.434, 0.399, 0.399)
H15: at (0.650, 0.966, 2.905); force (-0.123, 0.045, -0.074)
H16: at (2.022, -0.070, 2.445); force (0.110, 0.076, -0.008)
H17: at (1.665, -0.657, 0.054); force (0.011, 0.006, 0.000)
H18: at (1.372, 1.014, 0.526); force (0.008, -0.009, -0.002)
H19: at (-0.236, 1.941, -2.771); force (-0.003, 0.006, -0.016)
H20: at (-0.169, 2.464, -1.081); force (0.000, -0.026, -0.020)
H21: at (-1.276, 1.187, -1.561); force (0.014, 0.002, -0.002)
H22: at (2.344, 2.107, -1.259); force (-0.002, 0.000, -0.001)
H23: at (2.173, 1.500, -2.909); force (-0.013, -0.017, 0.038)
H24: at (2.985, 0.516, -1.687); force (-0.009, 0.008, -0.001)
H25: at (1.381, -1.393, -2.233); force (-0.004, 0.010, -0.002)
H26: at (0.705, -0.310, -3.453); force (-0.004, 0.006, -0.014)
H27: at (-0.350, -1.106, -2.293); force (0.010, 0.002, -0.005)
H28: at (-2.616, 1.696, 1.993); force (0.005, 0.002, -0.010)
H29: at (-2.921, 0.074, 1.346); force (0.004, 0.000, -0.013)
H30: at (-1.935, 0.270, 2.807); force (0.037, -0.009, -0.011)
H31: at (-1.742, -0.899, -0.669); force (-0.005, 0.051, -0.014)
H32: at (-2.490, -3.005, 0.440); force (0.004, -0.004, -0.001)
H33: at (-1.263, -2.732, 1.795); force (0.002, 0.014, -0.012)

Bond to hydrogen, length, relaxed length, force on H away from its neighbour:
C1–H14 1.087 1.087 0.194
C1–H15 1.090 1.090 0.077
C1–H16 1.090 1.090 0.105
C4–H17 1.092 1.092 0.003
C4–H18 1.091 1.091 -0.005
C6–H19 1.091 1.091 0.017
C6–H20 1.091 1.091 -0.033
C6–H21 1.089 1.089 -0.014
C7–H22 1.090 1.090 -0.001
C7–H23 1.091 1.091 -0.041
C7–H24 1.092 1.092 -0.012
C8–H25 1.091 1.091 -0.010
C8–H26 1.090 1.090 0.015
C8–H27 1.087 1.087 -0.010
C10–H28 1.086 1.086 -0.002
C10–H29 1.091 1.091 0.003
C10–H30 1.089 1.089 0.002
C11–H31 1.083 1.083 0.032
C12–H32 1.083 1.083 -0.001
C12–H33 1.081 1.081 -0.013

**Cl[C@@H]1CC[C@@H]1c1ccccc1**

Energy above the relaxed shape: 5.972 eV

Cl1: at (-0.288, -2.163, -1.825); force (-0.867, -0.257, 0.322)
C2: at (0.843, -1.950, -0.522); force (3.661, 2.773, -1.131)
C3: at (0.721, -2.216, 0.910); force (-4.163, -4.465, 2.084)
C4: at (1.397, -1.081, 1.482); force (4.697, 0.013, -5.906)
C5: at (1.142, -0.407, 0.000); force (3.214, 0.489, -0.264)
C6: at (0.000, 0.636, -0.033); force (19.806, -4.298, -20.625)
C7: at (-0.756, 0.786, 0.784); force (-16.695, 1.126, 17.038)
C8: at (-1.929, 1.446, 0.544); force (-1.860, 3.389, 0.656)
C9: at (-1.938, 2.241, -0.607); force (-6.716, 1.592, 3.239)
C10: at (-1.041, 2.282, -1.536); force (7.349, -4.764, -1.500)
C11: at (0.075, 1.303, -1.380); force (-3.201, 2.389, 2.131)
H12: at (1.802, -2.341, -0.956); force (-0.779, 0.441, 0.544)
H13: at (-0.370, -2.161, 1.058); force (-0.011, 0.218, 0.480)
H14: at (0.935, -3.224, 1.291); force (0.294, 0.089, -0.224)
H15: at (2.520, -1.239, 1.577); force (-1.134, -0.189, -0.446)
H16: at (1.251, -0.494, 2.253); force (-2.170, 2.347, 3.944)
H17: at (2.212, 0.005, -0.552); force (-3.164, -0.853, 1.569)
H18: at (-0.895, 0.189, 1.680); force (1.078, -0.101, 0.269)
H19: at (-2.663, 1.598, 1.405); force (0.791, -0.345, -1.705)
H20: at (-2.822, 2.916, -0.840); force (0.812, -0.915, 0.845)
H21: at (-1.060, 2.840, -2.386); force (-0.360, 1.649, -2.038)
H22: at (0.907, 1.247, -2.100); force (-0.581, -0.327, 0.720)

Bond to hydrogen, length, relaxed length, force on H away from its neighbour:
C2–H12 1.123 1.087 -1.029
C3–H13 1.102 1.087 0.086
C3–H14 1.099 1.086 -0.102
C4–H15 1.138 1.088 -1.130
C4–H16 0.980 1.086 4.832
C5–H17 1.273 1.089 -3.617
C7–H18 1.086 1.081 0.140
C8–H19 1.142 1.082 -1.840
C9–H20 1.136 1.080 -1.348
C10–H21 1.017 1.081 2.615
C11–H22 1.102 1.083 -0.893

**O=NO/C=C\CS**

Energy above the relaxed shape: 2.618 eV

O1: at (-0.535, -1.116, -3.437); force (-2.488, -0.932, -1.314)
N2: at (0.321, -0.711, -2.801); force (3.736, 0.414, -0.412)
O3: at (-0.087, -0.271, -1.572); force (-2.811, -0.334, 0.891)
C4: at (0.877, 0.183, -0.814); force (-7.156, 1.853, 9.876)
C5: at (0.699, 0.656, 0.560); force (-2.512, -1.056, -2.299)
C6: at (-0.731, 0.576, 1.325); force (-0.035, -1.646, -5.406)
S7: at (-0.688, -0.610, 2.624); force (-1.043, 2.646, 3.008)
H8: at (1.737, 0.336, -1.064); force (9.430, 1.109, -4.176)
H9: at (1.439, 1.228, 1.193); force (-0.352, -1.140, -1.392)
H10: at (-0.954, 1.555, 1.622); force (-0.400, 1.146, 1.048)
H11: at (-1.651, 0.293, 0.480); force (2.700, 0.728, 2.326)
H12: at (-0.375, -1.588, 1.942); force (0.931, -2.788, -2.150)

Bond to hydrogen, length, relaxed length, force on H away from its neighbour:
C4–H8 0.909 1.080 10.262
C5–H9 1.129 1.080 -1.588
C6–H10 1.047 1.090 1.454
C6–H11 1.281 1.086 -3.635
S7–H12 1.233 1.337 3.638

**OB(O)[C@@H]1C=CCC[C@@H]1OC(F)(F)F**

Energy above the relaxed shape: 0.492 eV

O1: at (-1.184, 1.201, 2.571); force (-1.736, 1.220, 1.471)
B2: at (-0.247, 0.411, 2.118); force (1.240, -0.067, -2.503)
O3: at (0.055, -0.674, 2.798); force (0.628, -1.725, 1.168)
C4: at (0.463, 0.752, 0.703); force (2.484, 0.363, 1.101)
C5: at (-0.033, 1.987, 0.058); force (-1.684, -0.075, -1.047)
C6: at (-0.926, 1.921, -0.972); force (1.738, 1.749, 1.710)
C7: at (-1.392, 0.696, -1.579); force (-0.494, -1.240, -1.794)
C8: at (-0.966, -0.552, -0.857); force (0.013, -1.130, 0.932)
C9: at (0.439, -0.358, -0.309); force (0.851, -0.695, -1.318)
O10: at (0.939, -1.581, 0.316); force (0.077, -0.620, 0.064)
C11: at (1.827, -2.350, -0.392); force (-2.943, 1.032, -0.194)
F12: at (1.301, -2.673, -1.609); force (0.359, -0.333, 0.722)
F13: at (2.071, -3.425, 0.309); force (0.146, -0.338, -0.130)
F14: at (2.907, -1.693, -0.632); force (1.943, 0.553, -0.292)
H15: at (-1.387, 1.942, 2.010); force (-0.059, 0.224, -0.267)
H16: at (0.690, -1.267, 2.377); force (-0.324, 0.368, 0.008)
H17: at (1.575, 0.955, 0.964); force (-1.444, -0.435, -0.297)
H18: at (0.218, 2.958, 0.472); force (0.168, -0.114, -0.098)
H19: at (-1.207, 2.877, -1.375); force (-0.417, 0.128, -0.321)
H20: at (-2.471, 0.705, -1.733); force (-0.143, 0.038, 0.214)
H21: at (-1.011, 0.593, -2.607); force (0.060, 0.372, 0.087)
H22: at (-1.609, -0.721, 0.017); force (-0.020, -0.068, -0.136)
H23: at (-1.027, -1.468, -1.482); force (0.062, 0.711, 0.278)
H24: at (1.133, -0.145, -1.162); force (-0.505, 0.081, 0.641)

Bond to hydrogen, length, relaxed length, force on H away from its neighbour:
O1–H15 0.951 0.958 0.345
O3–H16 0.965 0.958 -0.443
C4–H17 1.160 1.096 -1.527
C5–H18 1.085 1.084 -0.101
C6–H19 1.075 1.083 0.343
C7–H20 1.090 1.092 0.112
C7–H21 1.101 1.093 -0.095
C8–H22 1.098 1.093 -0.086
C8–H23 1.111 1.089 -0.746
C9–H24 1.120 1.092 -0.786

**CC(=O)/C=C\c1ccccc1**

Energy above the relaxed shape: 4.595 eV

C1: at (1.772, 0.536, 1.728); force (0.223, -4.117, -1.317)
C2: at (2.440, 0.211, 0.450); force (4.983, 0.696, -3.749)
O3: at (3.612, -0.319, 0.331); force (-4.596, 1.479, 0.967)
C4: at (1.917, 0.946, -0.938); force (9.405, -3.379, 8.369)
C5: at (0.778, 0.894, -1.255); force (-11.090, 4.574, -8.141)
C6: at (-0.358, 0.304, -0.758); force (-6.462, -4.595, 1.811)
C7: at (-0.300, -1.143, -0.374); force (0.584, 0.596, 2.049)
C8: at (-1.371, -1.864, 0.258); force (0.270, 2.874, -2.507)
C9: at (-2.748, -1.176, 0.151); force (5.352, -9.836, 3.691)
C10: at (-2.868, -0.019, -0.244); force (1.312, 10.246, -4.361)
C11: at (-1.729, 0.792, -0.769); force (1.905, -2.219, 0.600)
H12: at (2.121, 1.373, 2.157); force (1.445, 3.143, 1.181)
H13: at (2.113, -0.315, 2.336); force (-0.964, 0.259, 0.406)
H14: at (0.749, 0.639, 1.492); force (-1.271, -0.239, 0.541)
H15: at (2.709, 1.364, -1.354); force (3.051, 1.934, -2.121)
H16: at (0.427, 1.626, -2.228); force (1.145, -1.860, 2.210)
H17: at (0.776, -1.525, -0.351); force (-1.705, 0.014, -0.119)
H18: at (-1.122, -2.869, 0.641); force (-0.812, 0.682, -0.256)
H19: at (-3.482, -1.772, 0.552); force (-1.995, -0.938, 0.663)
H20: at (-3.788, 0.530, -0.305); force (-0.478, -0.198, 0.091)
H21: at (-1.919, 1.710, -1.265); force (-0.300, 0.884, -0.010)

Bond to hydrogen, length, relaxed length, force on H away from its neighbour:
C1–H12 1.003 1.092 3.630
C1–H13 1.100 1.087 -0.275
C1–H14 1.055 1.086 1.088
C4–H15 0.987 1.082 4.159
C5–H16 1.267 1.084 -3.089
C7–H17 1.142 1.082 -1.614
C8–H18 1.104 1.081 -0.893
C9–H19 1.027 1.080 2.229
C10–H20 1.073 1.080 0.303
C11–H21 1.061 1.082 0.824

**CCc1cc[nH]c(=O)c1**

Energy above the relaxed shape: 3.126 eV

C1: at (0.744, -2.361, -0.587); force (0.851, 0.776, -1.391)
C2: at (1.364, -0.824, -0.848); force (-9.328, -2.817, 0.252)
C3: at (0.302, 0.120, -0.196); force (1.331, -1.438, -8.567)
C4: at (0.212, 0.210, 1.068); force (5.318, -2.248, 9.451)
C5: at (-0.438, 1.135, 1.749); force (-2.844, 0.418, 0.474)
N6: at (-1.402, 1.736, 1.052); force (-0.740, 3.757, -2.996)
C7: at (-1.369, 1.946, -0.391); force (-1.986, -4.901, -0.236)
O8: at (-2.339, 2.497, -0.905); force (1.507, 0.888, 0.120)
C9: at (-0.540, 0.793, -1.022); force (-0.819, 3.151, -0.459)
H10: at (0.666, -2.636, 0.465); force (-0.082, 0.403, 0.030)
H11: at (1.436, -3.111, -1.038); force (-0.499, 0.559, 0.181)
H12: at (-0.262, -2.477, -1.086); force (1.107, 0.324, 0.595)
H13: at (1.206, -0.639, -1.858); force (0.929, 0.150, -1.871)
H14: at (2.219, -0.759, -0.423); force (5.779, 0.686, 2.285)
H15: at (1.056, -0.394, 1.638); force (-1.961, 1.191, -0.735)
H16: at (-0.692, 1.315, 2.758); force (1.163, -0.530, 1.426)
H17: at (-1.974, 2.502, 1.422); force (0.298, -0.657, 0.363)
H18: at (-0.517, 0.692, -2.132); force (-0.026, 0.292, 1.077)

Bond to hydrogen, length, relaxed length, force on H away from its neighbour:
C1–H10 1.090 1.089 -0.067
C1–H11 1.116 1.088 -0.758
C1–H12 1.129 1.089 -1.283
C2–H13 1.039 1.090 1.704
C2–H14 0.957 1.091 6.224
C4–H15 1.184 1.079 -2.359
C5–H16 1.056 1.080 0.993
N6–H17 1.025 1.007 -0.526
C9–H18 1.115 1.081 -1.099